Conformers (computed, isolated molecules, atoms numbered as in the SMILES, hydrogens last, ±0.4 kJ/mol)

**CC(C)(C)[C@]12C[C@H](S(N)(=O)=O)CC[C@@H]1CCC[C@H]2S(C)(=O)=O**

conformer,shape,energy above the lowest (kJ/mol)
1,C1-C2-C5-C6 69°; C6-C7-S8-N9 65°; C7-S8-N9-H35 56°; C17-C18-S19-C20 -50°,0.0
2,C1-C2-C5-C6 -51°; C6-C7-S8-N9 63°; C7-S8-N9-H35 -123°; C17-C18-S19-C20 -49°,9.2
3,C1-C2-C5-C6 -170°; C6-C7-S8-N9 177°; C7-S8-N9-H35 121°; C17-C18-S19-C20 -48°,16.7
4,C1-C2-C5-C6 -170°; C6-C7-S8-N9 -59°; C7-S8-N9-H35 118°; C17-C18-S19-C20 -48°,17.3
5,C1-C2-C5-C6 -68°; C6-C7-S8-N9 53°; C7-S8-N9-H35 68°; C17-C18-S19-C20 -68°,18.8

**CC(C)(C)[C@]12C[C@H](S(N)(=O)=O)CC[C@@H]1CCC[C@@H]2S(C)(=O)=O**

conformer,shape,energy above the lowest (kJ/mol)
1,C1-C2-C5-C6 -161°; C6-C7-S8-N9 66°; C7-S8-N9-H35 74°; C17-C18-S19-C20 61°,0.0
2,C1-C2-C5-C6 -162°; C6-C7-S8-N9 -180°; C7-S8-N9-H35 114°; C17-C18-S19-C20 70°,7.8
3,C1-C2-C5-C6 76°; C6-C7-S8-N9 -58°; C7-S8-N9-H35 -118°; C17-C18-S19-C20 174°,8.0
4,C1-C2-C5-C6 75°; C6-C7-S8-N9 67°; C7-S8-N9-H35 -125°; C17-C18-S19-C20 176°,10.8
5,C1-C2-C5-C6 -163°; C6-C7-S8-N9 178°; C7-S8-N9-H35 116°; C17-C18-S19-C20 -52°,18.8

**CC(C)(C)[C@]12C[C@H](S(N)(=O)=O)CS[C@H]1OCS2**

conformer,shape,energy above the lowest (kJ/mol)
1,C1-C2-C5-C6 -51°; C6-C7-S8-N9 66°; C7-S8-N9-H30 -125°,0.0
2,C1-C2-C5-C6 -171°; C6-C7-S8-N9 177°; C7-S8-N9-H30 -111°,0.0
3,C1-C2-C5-C6 51°; C6-C7-S8-N9 -65°; C7-S8-N9-H30 116°,3.7
4,C1-C2-C5-C6 -69°; C6-C7-S8-N9 173°; C7-S8-N9-H30 -109°,4.6

**CC(C)(C)[C@]12C[C@@H](S(N)(=O)=O)CS[C@H]1OCS2**

conformer,shape,energy above the lowest (kJ/mol)
1,C1-C2-C5-C6 -73°; C6-C7-S8-N9 -64°; C7-S8-N9-H30 -115°; C2 on C5 axial; S17 on C5 equatorial; S8 on C7 equatorial; O15 on C14 axial,0.0
2,C1-C2-C5-C6 -72°; C6-C7-S8-N9 -176°; C7-S8-N9-H30 -121°; C2 on C5 axial; S17 on C5 equatorial; S8 on C7 equatorial; O15 on C14 axial,0.1
3,C1-C2-C5-C6 53°; C6-C7-S8-N9 58°; C7-S8-N9-H30 -112°,10.3
4,C1-C2-C5-C6 174°; C6-C7-S8-N9 -179°; C7-S8-N9-H30 117°,11.6
5,C1-C2-C5-C6 53°; C6-C7-S8-N9 -65°; C7-S8-N9-H30 -115°,12.8

**CC(C)(C)[C@]12C[C@@H](S(N)(=O)=O)CS[C@@H]1OCS2**

conformer,shape,energy above the lowest (kJ/mol)
1,C1-C2-C5-C6 168°; C6-C7-S8-N9 64°; C7-S8-N9-H30 -114°; C2 on C5 axial; S17 on C5 equatorial; S8 on C7 equatorial; O15 on C14 equatorial,0.0
2,C1-C2-C5-C6 -72°; C6-C7-S8-N9 -61°; C7-S8-N9-H30 119°; C2 on C5 axial; S17 on C5 equatorial; S8 on C7 equatorial; O15 on C14 equatorial,0.9
3,C1-C2-C5-C6 168°; C6-C7-S8-N9 -173°; C7-S8-N9-H30 114°; C2 on C5 axial; S17 on C5 equatorial; S8 on C7 equatorial; O15 on C14 equatorial,1.2

**CC(C)(C)[C@]12CC[C@@](CO)(NCOB(O)Sc3nnns3)[C@H]1C2**

conformer,shape,energy above the lowest (kJ/mol)
1,C1-C2-C5-C6 -172°; C7-C8-C9-O10 -173°; C8-C9-O10-H39 177°; C7-C8-N11-C12 65°; C8-N11-C12-O13 87°; hydrogen bond O15-H···N11 1.99 Å,0.0
2,C1-C2-C5-C6 67°; C7-C8-C9-O10 -49°; C8-C9-O10-H39 -62°; C7-C8-N11-C12 -168°; C8-N11-C12-O13 -62°,10.9
3,C1-C2-C5-C6 68°; C7-C8-C9-O10 -177°; C8-C9-O10-H39 -37°; C7-C8-N11-C12 -55°; C8-N11-C12-O13 71°; hydrogen bond O10-H···N11 2.23 Å,12.1
4,C1-C2-C5-C6 -173°; C7-C8-C9-O10 -180°; C8-C9-O10-H39 -79°; C7-C8-N11-C12 -69°; C8-N11-C12-O13 -74°; hydrogen bond O10-H···O13 2.15 Å,19.1
5,C1-C2-C5-C6 -53°; C7-C8-C9-O10 -166°; C8-C9-O10-H39 173°; C7-C8-N11-C12 174°; C8-N11-C12-O13 -173°,27.6